# Dissociation curves, computed (gas phase, molecules kept rigid in the shapes that they have in contact, zero with the same shapes far apart, from a machine-learned potential, ±0.4 kJ/mol)

## CC(=O)[SiH2]CS and CC(=O)O, O···H

distance (Å): interaction energy (kJ/mol)
1.36: -15.5
1.56: -43.7
1.76: -49.6
1.96: -46.4
2.16: -40.0
2.46: -30.0
2.76: -21.8
3.26: -12.8
3.76: -7.6
4.76: -3.0
5.76: -1.3
7.76: -0.4

## C[C@@H](S)N=O and CNC, S···N

2.95: -17.6
3.15: -28.9
3.35: -31.5
3.55: -29.8
3.75: -26.3
4.05: -20.3
4.35: -15.1
4.85: -9.0
5.35: -5.3
6.35: -1.9
7.35: -0.7
9.35: -0.1

## CO[C@@H](Br)CO and COC=O, H···O

1.49: -7.9
1.69: -25.5
1.89: -29.3
2.09: -27.3
2.29: -23.6
2.59: -17.9
2.89: -13.3
3.39: -8.2
3.89: -5.4
4.89: -2.6
5.89: -1.4
7.89: -0.6

## Brc1ccc[nH]1 and C1CO1, H···O

1.48: -11.5
1.68: -31.3
1.88: -35.6
2.08: -33.3
2.28: -28.9
2.58: -21.9
2.88: -16.1
3.38: -9.8
3.88: -6.2
4.88: -2.9
5.88: -1.5
7.88: -0.6